Conformers of CCN1CC[C@@H](S(C)(=O)=O)CC1=O, calculated (isolated molecules, atoms numbered as in the SMILES, hydrogens last, ±0.1 kcal/mol):

conformer  shape                                energy above the lowest (kcal/mol)
1          C1-C2-N3-C4 -92°; C5-C6-S7-C8 -179°  0.00
2          C1-C2-N3-C4 82°; C5-C6-S7-C8 -179°   0.04
3          C1-C2-N3-C4 -93°; C5-C6-S7-C8 -68°   1.18
4          C1-C2-N3-C4 -92°; C5-C6-S7-C8 61°    1.19
5          C1-C2-N3-C4 82°; C5-C6-S7-C8 62°     1.20